Enthalpies of isomers (calculated, gas phase, 298.15 K, machine-learned potential, ±0.3 kcal/mol)

C17H18F3N3:

isomer,enthalpy above the lowest of these (kcal/mol)
CC[C@H]1C[C@H](NCc2ccncn2)c2c1cccc2C(F)(F)F,0.0
CC[C@H]1C[C@@H](NCc2ccncn2)c2c1cccc2C(F)(F)F,0.9

C14H18Cl3FO5S:

isomer,enthalpy above the lowest of these (kcal/mol)
C=C[C@H]1C[C@H](Cl)C[C@@](C(=O)O)(S(C)(=O)=O)C[C@@H](/C(Cl)=C/Cl)[C@]1(O)F,0.0
C=C[C@H]1C[C@@H](Cl)C[C@](C(=O)O)(S(C)(=O)=O)C[C@H](/C(Cl)=C\Cl)[C@]1(O)F,1.6
C=C[C@H]1C[C@H](Cl)C[C@@](C(=O)O)(S(C)(=O)=O)C[C@H](/C(Cl)=C\Cl)[C@]1(O)F,2.3
C=C[C@H]1C[C@@H](Cl)C[C@](C(=O)O)(S(C)(=O)=O)C[C@@H](/C(Cl)=C\Cl)[C@@]1(O)F,3.7